Reaction enthalpies from bond strengths (computed, isolated molecules, 298.15 K, bond dissociation enthalpies in kJ/mol, ±2 kJ/mol)

O=C(Br)Cc1cccs1 + hydrogen, [H][H] -> hydrogen bromide, Br + O=CCc1cccs1: ΔH -16 kJ/mol
  broken: Br-C in O=C(Br)Cc1cccs1 289, H-H in hydrogen, [H][H] 435
  formed: Br-H in hydrogen bromide, Br 365, C-H in O=CCc1cccs1 375